# Reaction enthalpies from bond strengths (calculated, isolated molecules, 298.15 K, bond dissociation enthalpies in kcal/mol, from a machine-learned potential, ±0.6 kcal/mol)

Nc1ccc(C(N)(O)CF)cc1 + Br → Nc1ccc(Br)cc1 + NC(O)CF: ΔH 10.3 kcal/mol
  broken: C-C in Nc1ccc(C(N)(O)CF)cc1 100.6, Br-H in Br 87.2
  formed: C-Br in Nc1ccc(Br)cc1 83.0, C-H in NC(O)CF 94.5